Calculated enthalpies of homolysis of NCCNC(=O)CN (gas phase, 298.15 K, from a machine-learned potential, ±1.9 kJ/mol)

| bond | radicals formed | enthalpy of homolysis (kJ/mol) |
| --- | --- | --- |
| C-C | [CH2]N + [CH2]NC(=O)CN | 320 |
| C-C | NCCN[C]=O + [CH2]N | 341 |
| C-H | N[CH]C(=O)NCCN + hydrogen atom ([H]) | 347 |
| C-N | [CH2]C(=O)NCCN + amino radical ([NH2]) | 349 |
| C-N | amino radical ([NH2]) + [CH2]CNC(=O)CN | 365 |
| C-H | N[CH]CNC(=O)CN + hydrogen atom ([H]) | 379 |
| C-H | NC[CH]NC(=O)CN + hydrogen atom ([H]) | 385 |
| C-N | [NH]CCN + NC[C]=O | 408 |
| C-N | [CH2]CN + [NH]C(=O)CN | 413 |
| N-H | [NH]CCNC(=O)CN + hydrogen atom ([H]) | 417 |
| N-H | [NH]CC(=O)NCCN + hydrogen atom ([H]) | 417 |
| N-H | NCC[N]C(=O)CN + hydrogen atom ([H]) | 450 |